# Computed acidities (isolated molecules, 298.15 K, machine-learned potential, ±0.02 eV)

## CC(C)(C)C1C(=O)NC1B(O)O

ion formed                  atom  deprotonation enthalpy (eV)
CC(C)(C)C1C(=O)NC1B([O-])O  O     14.999
CC(C)(C)C1C(=O)[N-]C1B(O)O  N     15.127
CC(C)(C)[C-]1C(=O)NC1B(O)O  C     15.913

## CC(C)(C)C1C(=O)NC1OC(F)(F)F

ion formed                      atom  deprotonation enthalpy (eV)
CC(C)(C)C1C(=O)[N-]C1OC(F)(F)F  N     14.890
CC(C)(C)[C-]1C(=O)NC1OC(F)(F)F  C     15.599

## CC(C)(C)C1C(=O)NC1S(C)(=O)=O

ion formed                         atom  deprotonation enthalpy (eV)
CC(C)(C)C1C(=O)[N-]C1S(C)(=O)=O    N     14.673
CC(C)(C)[C-]1C(=O)NC1S(C)(=O)=O    C     15.309
[CH2-]S(=O)(=O)C1NC(=O)C1C(C)(C)C  C     15.359
CC(C)(C)C1C(=O)N[C-]1S(C)(=O)=O    C     15.509